## Proton affinities, computed (gas phase, 298.15 K, ±0.02 eV)

### OB(O)CO[SiH3]

| ion formed | atom | proton affinity (eV) |
| --- | --- | --- |
| OB(O)C[OH+][SiH3] | O | 8.471 |
| OB([OH2+])CO[SiH3] | O | 7.632 |

### ON=CB(O)O

| ion formed | atom | proton affinity (eV) |
| --- | --- | --- |
| O[NH+]=CB(O)O | N | 8.807 |
| OB(O)C=N[OH2+] | O | 7.955 |
| ON=CB(O)[OH2+] | O | 7.894 |

### C=Cc1nc(C=O)co1

| ion formed | atom | proton affinity (eV) |
| --- | --- | --- |
| C=Cc1[nH+]c(C=O)co1 | N | 9.196 |
| C=Cc1nc(C=[OH+])co1 | O | 8.733 |

### NC1CC1C(F)(F)F

| ion formed | atom | proton affinity (eV) |
| --- | --- | --- |
| [NH3+]C1CC1C(F)(F)F | N | 9.021 |

### OB(O)C1COCN1

| ion formed | atom | proton affinity (eV) |
| --- | --- | --- |
| OB(O)C1COC[NH2+]1 | N | 9.630 |

### NC(=O)CC1CC1

| ion formed | atom | proton affinity (eV) |
| --- | --- | --- |
| NC(=[OH+])CC1CC1 | O | 9.321 |